# Computed electron affinities of radicals (isolated molecules, 298.15 K, ±2 kJ/mol)

{"radical": "CC1=C[N]C(c2ccccc2)=N1", "anion": "Cc1c[n-]c(-c2ccccc2)n1", "electron_affinity_kj_per_mol": 240.9}
{"radical": "[CH2]C(=O)CC(=O)NCF", "anion": "[CH2-]C(=O)CC(=O)NCF", "electron_affinity_kj_per_mol": 260.9}
{"radical": "CC(=O)[CH]C(=O)NCF", "anion": "CC(=O)[CH-]C(=O)NCF", "electron_affinity_kj_per_mol": 295.8}
{"radical": "CC(=O)CC(=O)[N]CF", "anion": "CC(=O)CC(=O)[N-]CF", "electron_affinity_kj_per_mol": 336.6}